## Isomers (calculated, gas phase, 298.15 K, ±0.9 kJ/mol)

### C6H8O4

isomer                        ΔH relative to the lowest isomer listed (kJ/mol)
O=C[C@@H]1C[C@H](CO)C(=O)O1   0.0
O=C[C@@H]1C[C@@H](CO)C(=O)O1  0.2

### C9H18O2

isomer                         ΔH relative to the lowest isomer listed (kJ/mol)
CO[C@@H]1CO[C@@H](C(C)(C)C)C1  0.0
CO[C@@H]1CO[C@H](C(C)(C)C)C1   1.4